## Enthalpies of isomers (calculated, isolated molecules, 298.15 K)

### C14H12BN3O3S (±0.014 eV)

isomer: ΔH relative to the lowest isomer listed (eV)
OB(O)c1ncc(CO/C=N/c2cc3ccccc3cn2)s1: 0.000
OB(O)c1ncc(CO/C=N\c2cc3ccccc3cn2)s1: 0.409

### C7H13ClO (±0.008 eV)

COC[C@H]1CC[C@H]1CCl: 0.039
COC[C@H]1CC[C@@H]1CCl: 0.000

### C12H16N2O2 (±0.011 eV)

COc1ccc(CN(C)/C=C/C(N)=O)cc1: 0.000
COc1ccc(CN(C)/C=C\C(N)=O)cc1: 0.198

### C14H10ClF3 (±0.03 eV)

FC(F)(F)c1cccc(Cc2ccc(Cl)cc2)c1: 0.092
FC(F)(F)c1ccc(-c2ccc(CCl)cc2)cc1: 0.004
FC(F)(F)c1ccc(-c2cccc(CCl)c2)cc1: 0.000
FC(F)(F)c1ccc([C@H](Cl)c2ccccc2)cc1: 0.166